# Computed reaction enthalpies from bond strengths (isolated molecules, 298.15 K, bond dissociation enthalpies in kJ/mol, from a machine-learned potential, ±3 kJ/mol)

C#CC(O)CC(=O)CCC=C + Br -> C#CC(O)Br + C=CCCC(C)=O: ΔH 29.6 kJ/mol
  broken: C-C in C#CC(O)CC(=O)CCC=C 295.8, Br-H in Br 364.7
  formed: C-Br in C#CC(O)Br 227.3, C-H in C=CCCC(C)=O 403.6

O=[N+]([O-])c1ccc(C2CCC(CCl)C2)cc1 + F -> FC1CCC(CCl)C1 + O=[N+]([O-])c1ccccc1: ΔH 46.2 kJ/mol
  broken: C-C in O=[N+]([O-])c1ccc(C2CCC(CCl)C2)cc1 422.8, F-H in F 570.3
  formed: C-F in FC1CCC(CCl)C1 472.6, C-H in O=[N+]([O-])c1ccccc1 474.3

C(=CC1CCCO1)c1ccc2ccccc2n1 + ClCl -> Clc1ccc2nc(C=CC3CCCO3)ccc2c1 + Cl: ΔH -121.8 kJ/mol
  broken: C-H in C(=CC1CCCO1)c1ccc2ccccc2n1 473.0, Cl-Cl in ClCl 242.0
  formed: C-Cl in Clc1ccc2nc(C=CC3CCCO3)ccc2c1 405.7, H-Cl in Cl 431.1

CN(C)CNC(=O)OCCO + BrBr -> OCBr + CN(C)CNC(=O)OCBr: ΔH -10.8 kJ/mol
  broken: C-C in CN(C)CNC(=O)OCCO 370.4, Br-Br in BrBr 192.5
  formed: C-Br in OCBr 287.5, C-Br in CN(C)CNC(=O)OCBr 286.2